Electron affinities of radicals, computed (gas phase, 298.15 K, ±2 kJ/mol):

radical                      anion                         electron affinity (kJ/mol)
[C]#CC1CCCC(C=C)C1           [C-]#CC1CCCC(C=C)C1           290.9
CSC[N]C(=O)C(CC(=O)O)C(C)C   CSC[N-]C(=O)C(CC(=O)O)C(C)C   363.2
CSCNC(=O)[C](CC(=O)O)C(C)C   CSCNC(=O)[C-](CC(=O)O)C(C)C   231.8
CSCNC(=O)C([CH]C(=O)O)C(C)C  CSCNC(=O)C([CH-]C(=O)O)C(C)C  238.4
CSCNC(=O)C(CC([O])=O)C(C)C   CSCNC(=O)C(CC(=O)[O-])C(C)C   404.0